Calculated enthalpies of isomers (gas phase, 298.15 K)

**C5H7NO4 (±0.8 kJ/mol)**

isomer	enthalpy above the lowest of these (kJ/mol)
NC(=O)COC(=O)/C=C/O	28.0
NC(=O)COC(=O)/C=C\O	0.0

**C9H14N4O (±3 kJ/mol)**

isomer	enthalpy above the lowest of these (kJ/mol)
CO/N=C\c1cn(CC2CCC2)nn1	454.3
ON[C@H]1CNC[C@@H]1Nc1ccncc1	297.3
c1n[nH]c(OC[C@H]2C[C@@H]3CC[C@@H]3N2)n1	239.3
C1C[C@H]2C[C@H](Cc3nn[nH]n3)C[C@H]2O1	227.0
NCN1CCCc2c1cnnc2CO	208.6
O=C(c1ncn[nH]1)[C@H]1CCCCCN1	152.3
CC(=O)c1cc(N(C)C)nc(CN)n1	107.8
CC(=O)Nc1cnc(N)nc1C(C)C	0.0

**C11H16FN3S2 (±1.1 kJ/mol)**

isomer	enthalpy above the lowest of these (kJ/mol)
CS[C@H]1[C@H](F)CCC[C@H]1/C=N\c1ncc(N)s1	19.5
CS[C@H]1[C@@H](/C=N\c2ncc(N)s2)CCC[C@H]1F	11.0
CS[C@H]1[C@@H](/C=N/c2ncc(N)s2)CCC[C@H]1F	4.6
CS[C@H]1[C@H](F)CCC[C@H]1/C=N/c1ncc(N)s1	0.0

**C11H21BrN4OS (±1.2 kJ/mol)**

isomer	enthalpy above the lowest of these (kJ/mol)
C=C[C@H]1C[C@H](NO)CN[C@]2(S)NC[C@H](CN)[C@]12Br	17.5
C=C[C@H]1C[C@H](NO)CN[C@]2(S)NC[C@H](CN)[C@@]12Br	14.4
C=C[C@H]1C[C@H](NO)CN[C@@]2(S)NC[C@@H](CN)[C@@]12Br	7.5
C=C[C@H]1C[C@H](NO)CN[C@@]2(S)NC[C@@H](CN)[C@]12Br	0.0

**C12H13P (±1 kJ/mol)**

isomer	enthalpy above the lowest of these (kJ/mol)
C#Cc1cccc(/C=C\P(C)C)c1	9.6
C#Cc1cccc(/C=C/P(C)C)c1	0.0

**C11H16N4O (±3 kJ/mol)**

isomer	enthalpy above the lowest of these (kJ/mol)
COC#Cc1nc(C)nnc1C(C)(C)CN	341.7
C[C@H](c1cncnn1)[C@@H]1CC[C@H](/C=N/O)C1	268.6
CCc1nccnc1/N=N/[C@H]1CCCCO1	182.6
c1nc(N[C@H]2C[C@@H]3[C@H]4CN[C@H]4O[C@H]3C2)c[nH]1	179.8
c1cnc(OC[C@H]2N[C@@H]3CNCC[C@@H]32)cn1	168.9
O=C(Nc1cn[nH]n1)[C@H]1C[C@H]2CCCC[C@H]21	93.9
O=C(Nc1ccnnc1)NC1CCCCC1	18.6
CN[C@H]1NCC[C@@H]1NC(=O)c1ccccn1	0.0